Calculated enthalpies of homolysis (gas phase, 298.15 K, from a machine-learned potential, ±2 kJ/mol)

**O=[N+]([O-])CC(F)CCF**

bond	radicals formed	enthalpy of homolysis (kJ/mol)
C-C	[CH2][N+](=O)[O-] + F[CH]CCF	380
C-F	O=[N+]([O-])C[CH]CCF + fluorine atom ([F])	470
C-C	O=[N+]([O-])C[CH]F + [CH2]CF	386
C-C	[CH2]C(F)C[N+](=O)[O-] + [CH2]F	391
C-F	[CH2]CC(F)C[N+](=O)[O-] + fluorine atom ([F])	471
C-H	O=[N+]([O-])[CH]C(F)CCF + hydrogen atom ([H])	417
C-H	O=[N+]([O-])C[C](F)CCF + hydrogen atom ([H])	408
C-H	O=[N+]([O-])CC(F)[CH]CF + hydrogen atom ([H])	426
C-H	O=[N+]([O-])CC(F)C[CH]F + hydrogen atom ([H])	419
C-N	O=[N+][O-] + [CH2]C(F)CCF	251

**O=C(O)CC1C(=O)NC1Cc1ccccc1**

bond	radicals formed	enthalpy of homolysis (kJ/mol)
C-O	O=[C]CC1C(=O)NC1Cc1ccccc1 + hydroxyl radical ([OH])	460
C-C	O=[C]O + [CH2]C1C(=O)NC1Cc1ccccc1	391
C-C	[CH2]C(=O)O + O=C1[CH]C(Cc2ccccc2)N1	373
C-C	O=C(O)CC1[CH]NC1=O + benzyl radical ([CH2]c1ccccc1)	333
C-C	[CH2]C1NC(=O)C1CC(=O)O + phenyl radical ([c]1ccccc1)	435
O-H	[O]C(=O)CC1C(=O)NC1Cc1ccccc1 + hydrogen atom ([H])	462
C-H	O=C(O)[CH]C1C(=O)NC1Cc1ccccc1 + hydrogen atom ([H])	399
C-H	O=C(O)C[C]1C(=O)NC1Cc1ccccc1 + hydrogen atom ([H])	415
N-H	O=C(O)CC1C(=O)[N]C1Cc1ccccc1 + hydrogen atom ([H])	458
C-H	O=C(O)CC1[C](Cc2ccccc2)NC1=O + hydrogen atom ([H])	408
C-H	O=C(O)CC1C(=O)NC1[CH]c1ccccc1 + hydrogen atom ([H])	377
C-H	O=C(O)CC1C(=O)NC1Cc1[c]cccc1 + hydrogen atom ([H])	471
C-H	O=C(O)CC1C(=O)NC1Cc1c[c]ccc1 + hydrogen atom ([H])	471
C-H	O=C(O)CC1C(=O)NC1Cc1cc[c]cc1 + hydrogen atom ([H])	473

**CN(C)CC(=O)n1ccc(F)c1**

bond	radicals formed	enthalpy of homolysis (kJ/mol)
C-N	methyl radical ([CH3]) + C[N]CC(=O)n1ccc(F)c1	335
C-N	C[N]C + [CH2]C(=O)n1ccc(F)c1	312
C-C	[CH2]N(C)C + O=[C]n1ccc(F)c1	338
C-N	CN(C)C[C]=O + FC1=C[N]C=C1	337
C-F	CN(C)CC(=O)n1c[c]cc1 + fluorine atom ([F])	535
C-H	[CH2]N(C)CC(=O)n1ccc(F)c1 + hydrogen atom ([H])	394
C-H	CN(C)[CH]C(=O)n1ccc(F)c1 + hydrogen atom ([H])	334
C-H	CN(C)CC(=O)n1[c]cc(F)c1 + hydrogen atom ([H])	489
C-H	CN(C)CC(=O)n1c[c]c(F)c1 + hydrogen atom ([H])	505
C-H	CN(C)CC(=O)n1[c]c(F)cc1 + hydrogen atom ([H])	491